Heats of reaction, computed (isolated molecules, 298.15 K, from a machine-learned potential, ±0.02 eV):

| reaction | type | reaction enthalpy (eV) |
| --- | --- | --- |
| NC1C=CNC(Br)C1 ⇌ NC1C=CNC=C1 + Br (hydrogen bromide) | reverse of the addition of hydrogen bromide to the C=C bond | 0.622 |
| CCCC(Cl)CCCN + Cl (hydrogen chloride) ⇌ CCCCCCCN + ClCl (chlorine) | reverse of the chlorination of a saturated carbon | 1.383 |
| CC(=O)CC(C)N + CN (methylamine) ⇌ CC(=O)CC(N)CN + C (methane) | reverse of the exchange of groups with methane | -0.211 |
| CC(N)=O (acetamide) + COCO ⇌ NC(=O)COCO + C (methane) | reverse of the exchange of groups with methane | -0.218 |
| CC(O)C=NO ⇌ C=CC=NO + O (water) | reverse of the addition of water to the C=C bond | 0.372 |
| C=CC(O)OC(C)=N + Cl (hydrogen chloride) ⇌ C=CC(Cl)OC(C)=N + O (water) | reverse of the exchange of chlorine for hydroxyl | 0.154 |